# Enthalpies of isomers (calculated, gas phase, 298.15 K, ±0.013 eV)

## C14H16O3

| isomer | relative enthalpy (eV) |
| --- | --- |
| CC(=O)O[C@@H]1C[C@H](c2ccccc2)CCC1=O | 0.000 |
| CC(=O)O[C@@H]1C[C@@H](c2ccccc2)CCC1=O | 0.093 |

## C16H25BrN2O2

| isomer | relative enthalpy (eV) |
| --- | --- |
| CO[C@@H]1CCNC[C@@H]1OC[C@@H]1c2[nH]ccc2C[C@@H](C)[C@H]1Br | 0.000 |
| CO[C@@H]1CCNC[C@H]1OC[C@@H]1c2[nH]ccc2C[C@@H](C)[C@@H]1Br | 0.089 |
| CO[C@@H]1CCNC[C@@H]1OC[C@H]1c2[nH]ccc2C[C@H](C)[C@@H]1Br | 0.098 |
| CO[C@@H]1CCNC[C@@H]1OC[C@H]1c2[nH]ccc2C[C@@H](C)[C@H]1Br | 0.292 |